**Deprotonation enthalpies (calculated, isolated molecules, 298.15 K, ±0.02 eV)**

Cc1cnc(CN)nc1:

ion formed	atom	deprotonation enthalpy (eV)
Cc1cnc(C[NH-])nc1	N	16.986

Cc1cnc(CO)nc1:

ion formed	atom	deprotonation enthalpy (eV)
Cc1cnc(C[O-])nc1	O	16.349

Cc1cnc(O)nc1:

ion formed	atom	deprotonation enthalpy (eV)
Cc1cnc([O-])nc1	O	14.955

Cc1ncc(CO)cn1:

ion formed	atom	deprotonation enthalpy (eV)
Cc1ncc(C[O-])cn1	O	15.701

Cc1ncc(O)cn1:

ion formed	atom	deprotonation enthalpy (eV)
Cc1ncc([O-])cn1	O	14.691